Bond dissociation enthalpies (calculated, gas phase, 298.15 K, ±0.5 kcal/mol):

C#Cc1cccc(C#C)c1

| bond | radicals formed | bond dissociation enthalpy (kcal/mol) |
| --- | --- | --- |
| C-C | [C]#C + C#Cc1c[c]ccc1 | 139.5 |
| C-H | [C]#Cc1cccc(C#C)c1 + hydrogen atom, [H] | 131.3 |
| C-H | C#Cc1[c]c(C#C)ccc1 + hydrogen atom, [H] | 115.3 |
| C-H | C#Cc1[c]ccc(C#C)c1 + hydrogen atom, [H] | 114.3 |
| C-H | C#Cc1c[c]cc(C#C)c1 + hydrogen atom, [H] | 113.1 |

C#Cc1cccc(C(=O)O)c1

| bond | radicals formed | bond dissociation enthalpy (kcal/mol) |
| --- | --- | --- |
| C-C | [C]#C + O=C(O)c1c[c]ccc1 | 139.6 |
| C-H | [C]#Cc1cccc(C(=O)O)c1 + hydrogen atom, [H] | 131.6 |
| C-H | C#Cc1[c]c(C(=O)O)ccc1 + hydrogen atom, [H] | 115.2 |
| C-H | C#Cc1cc[c]c(C(=O)O)c1 + hydrogen atom, [H] | 114.3 |
| C-H | C#Cc1[c]ccc(C(=O)O)c1 + hydrogen atom, [H] | 114.2 |
| C-H | C#Cc1c[c]cc(C(=O)O)c1 + hydrogen atom, [H] | 113.3 |
| O-H | C#Cc1cccc(C([O])=O)c1 + hydrogen atom, [H] | 109.8 |
| C-O | C#Cc1cccc([C]=O)c1 + hydroxyl radical, [OH] | 109.8 |
| C-C | C#Cc1c[c]ccc1 + O=[C]O | 106.6 |

C#Cc1cccc(C(N)=O)c1

| bond | radicals formed | bond dissociation enthalpy (kcal/mol) |
| --- | --- | --- |
| C-C | [C]#C + NC(=O)c1c[c]ccc1 | 139.7 |
| C-H | [C]#Cc1cccc(C(N)=O)c1 + hydrogen atom, [H] | 131.2 |
| C-H | C#Cc1[c]ccc(C(N)=O)c1 + hydrogen atom, [H] | 114.2 |
| C-H | C#Cc1c[c]cc(C(N)=O)c1 + hydrogen atom, [H] | 113.1 |
| C-H | C#Cc1[c]c(C(N)=O)ccc1 + hydrogen atom, [H] | 112.0 |
| C-H | C#Cc1cc[c]c(C(N)=O)c1 + hydrogen atom, [H] | 111.5 |
| N-H | C#Cc1cccc(C([NH])=O)c1 + hydrogen atom, [H] | 110.7 |
| C-C | C#Cc1c[c]ccc1 + N[C]=O | 100.5 |
| C-N | C#Cc1cccc([C]=O)c1 + amino radical, [NH2] | 98.4 |